Relaxed molecules: calculated positions (Å); atoms in no particular order

H1: at (-1.00, 2.01, 1.05)
C2: at (-0.56, 1.60, 1.96)
S3: at (0.95, 0.73, 1.51)
H4: at (-0.78, -2.20, -1.32)
C5: at (-0.09, -1.48, -1.76)
H6: at (-0.27, 2.39, 2.64)
N7: at (0.23, -1.48, -2.99)
O8: at (1.74, 1.64, 0.66)
C9: at (0.48, -0.49, -0.85)
C10: at (0.16, -0.45, 0.44)
H11: at (-1.25, 0.91, 2.46)
H12: at (-0.52, -1.15, 0.92)
H13: at (1.19, 0.22, -1.25)
H14: at (-0.25, -2.23, -3.48)

SMILES: C[S@](=O)/C=C/C=N

---

H1: at (-1.24, 0.93, 2.98)
H2: at (0.82, 1.72, -0.62)
H3: at (2.07, -0.57, -1.59)
O4: at (-0.76, 1.51, 0.58)
C5: at (-0.28, -0.79, 0.11)
Br6: at (1.31, 0.69, -3.57)
H7: at (-0.22, -1.30, -1.99)
C8: at (-0.91, 0.04, 2.45)
C9: at (-0.66, 0.37, 1.00)
O10: at (1.63, 1.22, -0.84)
H11: at (0.62, -1.25, 0.52)
H12: at (-1.65, -0.75, 2.53)
C13: at (-0.09, -0.42, -1.36)
C14: at (1.28, 0.17, -1.64)
H15: at (0.01, -0.33, 2.89)
H16: at (-1.07, -1.54, 0.21)
H17: at (-0.86, 0.30, -1.66)

SMILES: CC(=O)CC[C@H](O)Br